Geometry, calculated (gas phase, Å, at the energy minimum)

**CN(CCO)C(F)(F)[C@@]1(CO)C[C@@H](B(O)O)[C@@H](NO)c2[nH]cnc21, C12H21BF2N4O5**

45
CN(CCO)C(F)(F)[C@@]1(CO)C[C@@H](B(O)O)[C@@H](NO)c2[nH]cnc21 C12H21BF2N4O5
H 1.9930 -1.9111 -2.1106
H -3.0300 1.8268 -2.2026
F -0.6766 0.5255 1.3316
C -1.1107 0.1171 -2.4148
C 0.2531 -0.8777 -0.3507
H 0.7698 0.2841 5.2913
C 1.9228 -0.2288 2.2843
C -0.6310 -0.5203 4.2067
O 1.2306 -2.4640 -1.9187
H -0.4642 2.0868 -3.0493
H 2.5233 -0.2508 1.3831
H -0.4402 -2.4127 3.2495
C -0.5280 1.5114 -2.1243
N 1.9886 1.9322 -1.8735
H -1.0962 -1.0382 5.0521
H -1.3671 -1.7856 -1.4686
C 0.8266 1.2730 -1.5642
N 2.5785 0.1425 -0.7155
N -1.4160 2.2772 -1.2356
C 3.0098 1.2144 -1.3386
H -3.9008 -0.8249 -4.0355
O -0.7841 3.5565 -1.0412
C 1.2007 0.1867 -0.8257
F -1.2440 -1.5801 1.3149
H -1.3639 1.8506 -0.3129
C -0.1597 -0.7670 1.1437
H 1.0275 -1.8675 4.0322
C 0.9099 -2.2512 -0.5572
O -2.9873 -0.9186 -3.7559
H 4.0395 1.5123 -1.4329
C 0.1844 -1.5387 3.4213
H 1.7950 -2.3304 0.0733
C -1.0913 -0.7772 -1.1628
H -1.4923 4.1763 -1.2284
H -1.4252 -0.1105 3.5889
H 2.5260 -0.6144 3.1034
H -0.4523 -0.3367 -3.1593
H 0.2093 -3.0344 -0.2729
H -1.8793 -0.4394 -0.4919
O 0.1243 0.5954 4.6543
H 2.0572 2.8071 -2.3609
O -3.4509 1.1702 -2.7826
H 1.6413 0.7983 2.5199
N 0.7647 -1.1113 2.1448
B -2.5846 0.1472 -3.0080

Rotational constants (GHz): 0.321, 0.182, 0.173

**CCO[C@@]12CCCC[C@@]1(C(F)(F)F)[C@@H](OC(F)(F)F)C[C@@H](Cl)C2, C14H19ClF6O2**

42
CCO[C@@]12CCCC[C@@]1(C(F)(F)F)[C@@H](OC(F)(F)F)C[C@@H](Cl)C2 C14H19ClF6O2
H 1.6671 1.0664 -3.0693
C 1.6016 1.2625 1.6669
C -0.3617 -0.7071 0.6866
C 2.0809 -3.0422 -0.1540
F 1.2422 -3.8627 0.4923
C 0.1899 1.7191 1.2724
H -1.9715 2.2468 -0.2702
C 0.4621 2.0405 -1.5857
H 1.1309 2.6911 -3.5171
H -2.2419 0.4539 -1.9053
H 0.2280 2.7173 0.8413
Cl 2.7691 2.6245 1.5137
H 1.3058 -1.7229 1.6278
C -0.9016 -1.0164 2.0930
O 1.5455 -1.8444 -0.4042
H -2.4834 1.2144 1.0377
H -0.3908 2.7225 -1.5357
F -2.1354 -0.5645 2.3320
O 0.1448 0.7884 -0.9973
C -2.6860 0.3135 -0.9180
H -0.5982 -1.4658 -1.2836
C 1.1591 -1.0831 0.7599
H -3.0061 -1.7778 -1.3174
C 0.8353 1.7667 -3.0233
C -1.9661 1.2131 0.0807
H -1.0513 -2.6219 -0.0491
H -3.1612 -1.3504 0.3705
F 2.4027 -3.6021 -1.3054
F -0.9272 -2.3366 2.3083
C -0.5072 0.7891 0.2780
C -2.5777 -1.1571 -0.5297
H 1.2986 2.5082 -1.0575
F 3.1861 -2.9658 0.6010
H -3.7327 0.6109 -0.9894
C -1.1206 -1.5748 -0.3379
H -0.0069 1.3358 -3.5614
H -0.4279 1.7969 2.1665
H 1.6312 1.0118 2.7210
H 2.3044 0.4412 -0.1820
H 3.0715 -0.2425 1.2440
C 2.1238 0.1025 0.8336
F -0.1251 -0.4988 3.0664

Rotational constants (GHz): 0.264, 0.224, 0.193